# Calculated bonds broken and formed (isolated molecules, 298.15 K, bond dissociation enthalpies in kcal/mol, machine-learned potential, ±0.5 kcal/mol)

COCCSC + [H][H] → CCSC + CO: ΔH -16.2 kcal/mol
  broken: C-O in COCCSC 84.8, H-H in [H][H] 104.1
  formed: C-H in CCSC 100.4, O-H in CO 104.7

N#CC(O)(Cc1ccc([N+](=O)[O-])cc1)C1CC1 + Cl → O=[N+]([O-])c1ccc(Cl)cc1 + CC(O)(C#N)C1CC1: ΔH 8.3 kcal/mol
  broken: C-C in N#CC(O)(Cc1ccc([N+](=O)[O-])cc1)C1CC1 106.4, Cl-H in Cl 103.0
  formed: C-Cl in O=[N+]([O-])c1ccc(Cl)cc1 96.7, C-H in CC(O)(C#N)C1CC1 104.4

[N-]=[N+]=NCC(=O)CF + S → [N-]=[N+]=NCC(=O)CS + F: ΔH -9.6 kcal/mol
  broken: C-F in [N-]=[N+]=NCC(=O)CF 104.0, S-H in S 90.9
  formed: C-S in [N-]=[N+]=NCC(=O)CS 68.2, F-H in F 136.3

CC(=O)OC1CCCC(C=O)O1 + Cl → O=CCl + CC(=O)OC1CCCCO1: ΔH 3.8 kcal/mol
  broken: C-C in CC(=O)OC1CCCC(C=O)O1 81.1, Cl-H in Cl 103.0
  formed: C-Cl in O=CCl 82.9, C-H in CC(=O)OC1CCCCO1 97.4